Conformers (calculated, isolated molecules, atoms numbered as in the SMILES, hydrogens last, from a machine-learned potential, ±0.1 kcal/mol):

**CC(C)[C@H]1C(=O)NC(=O)[C@H]1B(O)O**

| conformer | shape | energy above the lowest (kcal/mol) |
| --- | --- | --- |
| 1 | C1-C2-C4-C5 -55°; C8-C10-B11-O12 -18°; C10-B11-O12-H24 2°; C10-B11-O13-H25 176°; hydrogen bond O12-H···O9 1.92 Å | 0.00 |
| 2 | C1-C2-C4-C5 69°; C8-C10-B11-O12 79°; C10-B11-O12-H24 -175°; C10-B11-O13-H25 3° | 5.37 |
| 3 | C1-C2-C4-C5 64°; C8-C10-B11-O12 -117°; C10-B11-O12-H24 177°; C10-B11-O13-H25 -178° | 7.97 |
| 4 | C1-C2-C4-C5 -63°; C8-C10-B11-O12 -143°; C10-B11-O12-H24 178°; C10-B11-O13-H25 -179° | 8.82 |

**O=[N+]([O-])C1=C[C@H](C2CC2)C1**

| conformer | shape | energy above the lowest (kcal/mol) |
| --- | --- | --- |
| 1 | O1-N2-C4-C5 1°; C5-C6-C7-C8 163° | 0.00 |
| 2 | O1-N2-C4-C5 -177°; C5-C6-C7-C8 41° | 0.19 |

19
O=[N+]([O-])C1=C[C@H](C2CC2)C1 conformer 1, 0.00 kcal/mol
O -3.494 1.104 -1.788
N -2.675 0.228 -2.033
O -2.656 -0.473 -3.037
C -1.637 -0.007 -1.063
C -1.392 0.556 0.122
C -0.173 -0.329 0.338
C 1.144 0.374 0.455
C 2.318 -0.362 1.033
C 1.661 0.743 1.816
C -0.493 -0.972 -1.061
H -1.865 1.336 0.696
H -0.300 -1.036 1.161
H 1.355 1.072 -0.346
H 3.294 -0.175 0.613
H 2.151 -1.376 1.364
H 2.194 1.675 1.922
H 1.061 0.462 2.669
H -0.764 -2.025 -1.046
H 0.270 -0.794 -1.816

19
O=[N+]([O-])C1=C[C@H](C2CC2)C1 conformer 2, 0.19 kcal/mol
O -2.772 -0.492 2.576
N -2.159 0.458 2.104
O -2.499 1.632 2.170
C -0.933 0.153 1.413
C -0.026 0.946 0.839
C 0.842 -0.247 0.464
C 1.091 -0.495 -0.996
C 1.368 0.651 -1.925
C 0.064 -0.097 -2.017
C -0.256 -1.151 1.138
H 0.059 2.014 0.712
H 1.780 -0.262 1.022
H 1.631 -1.410 -1.200
H 1.340 1.649 -1.514
H 2.094 0.506 -2.710
H -0.088 -0.748 -2.863
H -0.824 0.407 -1.665
H -0.775 -1.804 0.439
H 0.063 -1.711 2.014

**CS[C@]12C[C@H](C(C)C)CO[C@]1(C=O)C[C@H](C)N2**

| conformer | shape | energy above the lowest (kcal/mol) |
| --- | --- | --- |
| 1 | C1-S2-C3-C4 -78°; C4-C5-C6-C7 60°; O10-C11-C12-O13 0° | 0.00 |
| 2 | C1-S2-C3-C4 -76°; C4-C5-C6-C7 -61°; O10-C11-C12-O13 1° | 0.48 |
| 3 | C1-S2-C3-C4 -76°; C4-C5-C6-C7 166°; O10-C11-C12-O13 -1° | 0.93 |
| 4 | C1-S2-C3-C4 -75°; C4-C5-C6-C7 60°; O10-C11-C12-O13 1° | 1.14 |

**CS[C@]12C[C@H](C(C)C)CO[C@@]1(C=O)C[C@H](C)N2**

| conformer | shape | energy above the lowest (kcal/mol) |
| --- | --- | --- |
| 1 | C1-S2-C3-C4 -67°; C4-C5-C6-C7 67°; O10-C11-C12-O13 -4°; S2 on C3 equatorial; N17 on C3 axial; C6 on C5 equatorial; C12 on C11 axial; C14 on C11 equatorial | 0.00 |
| 2 | C1-S2-C3-C4 29°; C4-C5-C6-C7 70°; O10-C11-C12-O13 -79°; S2 on C3 equatorial; N17 on C3 axial; C6 on C5 equatorial; C12 on C11 axial; C14 on C11 equatorial | 0.64 |
| 3 | C1-S2-C3-C4 -163°; C4-C5-C6-C7 -179°; O10-C11-C12-O13 -16°; S2 on C3 equatorial; N17 on C3 axial; C6 on C5 equatorial; C12 on C11 axial; C14 on C11 equatorial | 0.73 |
| 4 | C1-S2-C3-C4 -169°; C4-C5-C6-C7 66°; O10-C11-C12-O13 121° | 0.80 |